Tautomers, computed (isolated molecules, 298.15 K, ±1.4 to 4 kJ/mol)

| tautomer A | tautomer B | ΔH (A to B) (kJ/mol) | ΔG (A to B) (kJ/mol) |
| --- | --- | --- | --- |
| CC(=O)OC(Br)C[N+](=O)[O-] | C=C(O)OC(Br)C[N+](=O)[O-] | 108 | 112 |
| CC(=O)OC(Br)C[N+](=O)[O-] | C=C(O)OC(Br)C=[N+]([O-])O | 160 | 165 |
| CC(=O)OC(Br)C[N+](=O)[O-] | CC(=O)OC(Br)C=[N+]([O-])O | 54 | 53 |
| NC(=O)CCc1cccc(CO)c1 | NC(O)=CCc1cccc(CO)c1 | 99 | 100 |
| NC(=O)CCc1cccc(CO)c1 | N=C(O)CCc1cccc(CO)c1 | 50 | 51 |
| CN(C)c1cc(C(F)(F)F)[nH]n1 | CN(C)c1cc(C(F)(F)F)n[nH]1 | 4 | 4 |
| CC(=O)Nc1cc(C(=O)O)on1 | C=C(O)Nc1cc(C(=O)O)on1 | 100 | 103 |
| CC(=O)Nc1cc(C(=O)O)on1 | C=C(O)N=c1cc(C(=O)O)o[nH]1 | 168 | 172 |
| CC(=O)Nc1cc(C(=O)O)on1 | CC(O)=Nc1cc(C(=O)O)on1 | 26 | 30 |
| CC(=O)Nc1cc(C(=O)O)on1 | CC(=O)N=c1cc(C(=O)O)o[nH]1 | 70 | 71 |
| COC(=O)N1CCC(N(C)C)CC1=O | COC(=O)N1CCC(N(C)C)C=C1O | 42 | 45 |
| CP(C)c1cnc2c(C(=O)OC(C)(S)S(N)(=O)=O)[nH]cc2c1 | CP(C)c1cnc2c(c1)C=NC2=C(O)OC(C)(S)S(N)(=O)=O | 70 | 72 |
| CP(C)c1cnc2c(C(=O)OC(C)(S)S(N)(=O)=O)[nH]cc2c1 | CP(C)c1cnc2c(c1)C=NC2C(=O)OC(C)(S)S(N)(=O)=O | 67 | 67 |
| CP(C)c1cnc2c(C(=O)OC(C)(S)S(N)(=O)=O)[nH]cc2c1 | CP(C)c1c[nH]c2c(C(=O)OC(C)(S)S(N)(=O)=O)ncc-2c1 | 40 | 42 |
| C=C(C)C(=O)CC(=O)SC | C=C(C)C(=O)C=C(O)SC | 15 | 18 |
| C=C(C)C(=O)CC(=O)SC | C=C(C)C(O)=CC(=O)SC | -13 | -10 |
| CCNC(=O)CBr | CCN=C(O)CBr | 65 | 67 |
| CCNC(=O)CBr | CCNC(O)=CBr | 96 | 98 |